Geometry of CC#CC/C(=N/C)c1ccncc1, C11H12N2, computed (gas phase, Å, at the energy minimum):

25
CC#CC/C(=N/C)c1ccncc1 C11H12N2
C 1.459 -1.588 0.406
C -0.367 0.798 0.258
H -1.445 -0.278 -1.265
H -3.180 0.263 2.627
C -2.753 -0.010 1.664
H 0.755 2.172 1.485
H 1.577 -0.243 2.007
C -0.821 1.670 -1.925
N -0.200 2.826 -1.677
H 0.840 3.911 -0.276
C 2.457 -2.663 -1.820
H 1.831 -3.479 -2.172
H 0.678 -1.721 2.367
C 0.874 -0.975 1.599
C 1.906 -2.074 -0.603
C 0.342 2.969 -0.465
C -0.933 0.637 -1.003
H -3.426 -0.735 1.208
H -2.701 0.876 1.029
H 2.523 -1.917 -2.610
N -1.478 -0.661 1.908
H 3.456 -3.055 -1.639
C 0.293 1.993 0.523
H -1.251 1.566 -2.913
C -0.435 -0.283 1.286

Rotational constants (GHz): 0.884, 0.645, 0.459